Tautomeric equilibria (computed, gas phase, 298.15 K, machine-learned potential, ±0.7 kcal/mol):

tautomer A	tautomer B	ΔH (A to B) (kcal/mol)	ΔG (A to B) (kcal/mol)
CC(C)(C)CC(O)C(=O)NCF	CC(C)(C)C=C(O)C(O)NCF	22.8	23.3
CC(C)(C)CC(O)C(=O)NCF	CC(C)(C)CC(O)C(O)=NCF	12.5	12.7
CC(C)(C)CC(O)C(=O)NCF	CC(C)(C)CC(=O)C(O)NCF	12.6	12.9
CC(C)(C)CC(O)C(=O)NCF	CC(C)(C)CC(O)=C(O)NCF	21.9	22.1
CC(C)(C)CC(S)C(=O)NCCc1ccccc1	CC(C)(C)CC(S)C(O)=NCCc1ccccc1	16.9	16.7
CC(C)(C)CC(S)C(=O)NCCc1ccccc1	CC(C)(C)C=C(S)C(O)NCCc1ccccc1	30.4	29.6
CC(C)(C)CC(S)C(=O)NCCc1ccccc1	CC(C)(C)CC(=S)C(O)NCCc1ccccc1	25.6	25.4
CC(C)(C)CC(S)C(=O)NCCc1ccccc1	CC(C)(C)CC(S)=C(O)NCCc1ccccc1	20.8	20.6
CC(C)(C)CNC(=O)C(C=O)CC=O	CC(C)(C)CNC(=O)C(C=CO)=CO	5.9	6.5
CC(C)(C)CNC(=O)C(C=O)CC=O	CC(C)(C)CN=C(O)C(C=O)CC=O	14.0	14.3
CC(C)(C)CNC(=O)C(C=O)CC=O	CC(C)(C)CNC(O)=C(C=O)C=CO	9.9	10.9
CC(C)(C)CNC(=O)C(C=O)CC=O	CC(C)(C)CNC(=O)C(=CO)CC=O	-1.3	-0.5
CC(C)(C)CNC(=O)C(CC(C)(C)C)C(F)(F)F	CC(C)(C)CNC(O)=C(CC(C)(C)C)C(F)(F)F	23.6	23.8
CC(C)(C)CNC(=O)C(CC(C)(C)C)C(F)(F)F	CC(C)(C)CN=C(O)C(CC(C)(C)C)C(F)(F)F	15.0	15.0
CC(C)(C)CNC(=O)C(O)CCO	CC(C)(C)CN=C(O)C(O)CCO	13.7	13.7
CC(C)(C)CNC(=O)C(O)CCO	CC(C)(C)CNC(O)=C(O)CCO	28.1	27.8
CC(C)(C)CNC(=O)C(O)CCO	CC(C)(C)CNC(O)C(O)=CCO	28.9	28.5
CC(C)(C)CNC(=O)C(O)CCO	CC(C)(C)CNC(O)C(=O)CCO	17.6	17.1
CC(C)C(CF)C(=O)NCc1ccccc1	CC(C)C(CF)C(O)=NCc1ccccc1	15.0	15.1
CC(C)C(CF)C(=O)NCc1ccccc1	CC(C)C(CF)=C(O)NCc1ccccc1	27.1	27.2
CC(C)CC(C(=O)NCC(N)=O)C(C)C	CC(C)CC(C(O)=NCC(=N)O)C(C)C	26.9	26.7
CC(C)CC(C(=O)NCC(N)=O)C(C)C	CC(C)CC(C(=O)NCC(=N)O)C(C)C	15.6	15.6
CC(C)CC(C(=O)NCC(N)=O)C(C)C	CC(C)CC(=C(O)NC=C(N)O)C(C)C	52.2	52.3
CC(C)CC(C(=O)NCC(N)=O)C(C)C	CC(C)CC(=C(O)NCC(N)=O)C(C)C	28.4	28.5
CC(C)CC(C(=O)NCN(C)C)N(C)C	CC(C)CC(C(O)=NCN(C)C)N(C)C	13.1	13.8
CC(C)CC(C(=O)NCN(C)C)N(C)C	CC(C)CC(=C(O)NCN(C)C)N(C)C	21.1	21.4